**Acidities (calculated, isolated molecules, 298.15 K, machine-learned potential, ±0.5 kcal/mol)**

**CC(C)(C)C1CC(C(=O)O)OC1=O**

| ion formed | atom | deprotonation enthalpy (kcal/mol) |
| --- | --- | --- |
| CC(C)(C)C1CC(C(=O)[O-])OC1=O | O | 330.5 |
| CC(C)(C)[C-]1CC(C(=O)O)OC1=O | C | 351.3 |
| CC(C)(C)C1C[C-](C(=O)O)OC1=O | C | 359.7 |

**CC(C)(C)C1CC(C(F)(F)F)C(=O)O1**

| ion formed | atom | deprotonation enthalpy (kcal/mol) |
| --- | --- | --- |
| CC(C)(C)C1C[C-](C(F)(F)F)C(=O)O1 | C | 348.7 |

**CC(C)(C)C1CC(C2CC2)C(=O)O1**

| ion formed | atom | deprotonation enthalpy (kcal/mol) |
| --- | --- | --- |
| CC(C)(C)C1C[C-](C2CC2)C(=O)O1 | C | 364.8 |

**CC(C)(C)C1CC(C2CC2)OC1=O**

| ion formed | atom | deprotonation enthalpy (kcal/mol) |
| --- | --- | --- |
| CC(C)(C)[C-]1CC(C2CC2)OC1=O | C | 366.0 |

**CC(C)(C)C1CC(C=O)OC1=O**

| ion formed | atom | deprotonation enthalpy (kcal/mol) |
| --- | --- | --- |
| CC(C)(C)C1C[C-](C=O)OC1=O | C | 353.5 |
| CC(C)(C)[C-]1CC(C=O)OC1=O | C | 356.7 |

**CC(C)(C)C1CC(CN)C(=O)O1**

| ion formed | atom | deprotonation enthalpy (kcal/mol) |
| --- | --- | --- |
| CC(C)(C)C1C[C-](CN)C(=O)O1 | C | 365.3 |
| CC(C)(C)C1CC(C[NH-])C(=O)O1 | N | 384.8 |

**CC(C)(C)C1CC(CO)C(=O)O1**

| ion formed | atom | deprotonation enthalpy (kcal/mol) |
| --- | --- | --- |
| CC(C)(C)C1C[C-](CO)C(=O)O1 | C | 361.2 |
| CC(C)(C)C1CC(C[O-])C(=O)O1 | O | 364.4 |

**CC(C)(C)C1CC(Cc2ccccc2)OC1=O**

| ion formed | atom | deprotonation enthalpy (kcal/mol) |
| --- | --- | --- |
| CC(C)(C)[C-]1CC(Cc2ccccc2)OC1=O | C | 365.2 |

**CC(C)(C)C1CC(Cl)OC1=O**

| ion formed | atom | deprotonation enthalpy (kcal/mol) |
| --- | --- | --- |
| CC(C)(C)[C-]1CC(Cl)OC1=O | C | 357.0 |

**CC(C)(C)C1CC(F)OC1=O**

| ion formed | atom | deprotonation enthalpy (kcal/mol) |
| --- | --- | --- |
| CC(C)(C)[C-]1CC(F)OC1=O | C | 359.9 |

**CC(C)(C)C1CC(N)OC1=O**

| ion formed | atom | deprotonation enthalpy (kcal/mol) |
| --- | --- | --- |
| CC(C)(C)[C-]1CC(N)OC1=O | C | 365.1 |

**CC(C)(C)C1CC(O)OC1=O**

| ion formed | atom | deprotonation enthalpy (kcal/mol) |
| --- | --- | --- |
| CC(C)(C)[C-]1CC(O)OC1=O | C | 361.8 |